**Computed length of the C=O bond by substituent (isolated molecules)**

substituent: molecule, length of the C=O bond (Å)
fluoro: NCNC(=O)NCF, 1.214
chloro: NCNC(=O)NCCl, 1.215
bromo: NCNC(=O)NCBr, 1.216
acetoxy: CC(=O)OCNC(=O)NCN, 1.217
acetyl: CC(=O)CNC(=O)NCN, 1.219
vinyl: C=CCNC(=O)NCN, 1.219
isopropyl: CC(C)CNC(=O)NCN, 1.219
mercapto: NCNC(=O)NCS, 1.219
methylthio: CSCNC(=O)NCN, 1.220
methoxy: COCNC(=O)NCN, 1.220
aminomethyl: NCCNC(=O)NCN, 1.221
hydroxy: NCNC(=O)NCO, 1.223